**Conformers (computed, gas phase, atoms numbered as in the SMILES, hydrogens last, ±0.1 kcal/mol)**

C=C[C@@H](Br)N/C=C\COC:

conformer,shape,energy above the lowest (kcal/mol)
1,C1-C2-C3-Br4 -132°; C2-C3-N5-C6 170°; C3-N5-C6-C7 158°; C6-C7-C8-O9 -34°; C7-C8-O9-C10 -70°; hydrogen bond N5-H···O9 2.02 Å,0.00
2,C1-C2-C3-Br4 105°; C2-C3-N5-C6 172°; C3-N5-C6-C7 158°; C6-C7-C8-O9 -36°; C7-C8-O9-C10 -69°; hydrogen bond N5-H···O9 2.03 Å,0.66
3,C1-C2-C3-Br4 -3°; C2-C3-N5-C6 168°; C3-N5-C6-C7 158°; C6-C7-C8-O9 -35°; C7-C8-O9-C10 -70°; hydrogen bond N5-H···O9 2.05 Å,1.62
4,C1-C2-C3-Br4 108°; C2-C3-N5-C6 171°; C3-N5-C6-C7 157°; C6-C7-C8-O9 32°; C7-C8-O9-C10 70°; hydrogen bond N5-H···O9 2.08 Å,1.73
5,C1-C2-C3-Br4 -134°; C2-C3-N5-C6 169°; C3-N5-C6-C7 151°; C6-C7-C8-O9 104°; C7-C8-O9-C10 -69°,3.36

C[S@@](=O)[C@H](C=O)Cc1ccc(N)cc1:

conformer,shape,energy above the lowest (kcal/mol)
1,C1-S2-C4-C5 -49°; S2-C4-C5-O6 111°; S2-C4-C7-C8 -61°; C4-C7-C8-C9 -80°; C10-C11-N12-H24 -28°,0.00
2,C1-S2-C4-C5 72°; S2-C4-C5-O6 -103°; S2-C4-C7-C8 -157°; C4-C7-C8-C9 84°; C10-C11-N12-H24 27°,0.12
3,C1-S2-C4-C5 -60°; S2-C4-C5-O6 95°; S2-C4-C7-C8 -180°; C4-C7-C8-C9 -108°; C10-C11-N12-H24 -26°,0.42
4,C1-S2-C4-C5 -145°; S2-C4-C5-O6 -125°; S2-C4-C7-C8 -64°; C4-C7-C8-C9 104°; C10-C11-N12-H24 156°,0.99
5,C1-S2-C4-C5 71°; S2-C4-C5-O6 -17°; S2-C4-C7-C8 -160°; C4-C7-C8-C9 -101°; C10-C11-N12-H24 -26°,1.27

NC(=O)C/C=N/CC(F)(F)F:

conformer,shape,energy above the lowest (kcal/mol)
1,H12-N1-C2-O3 179°; N1-C2-C4-C5 2°; C2-C4-C5-N6 1°; C5-N6-C7-C8 123°; N6-C7-C8-F9 -61°; hydrogen bond N1-H···N6 1.98 Å,0.00
2,H12-N1-C2-O3 -176°; N1-C2-C4-C5 -143°; C2-C4-C5-N6 130°; C5-N6-C7-C8 -123°; N6-C7-C8-F9 -180°,1.14
3,H12-N1-C2-O3 -171°; N1-C2-C4-C5 -127°; C2-C4-C5-N6 130°; C5-N6-C7-C8 126°; N6-C7-C8-F9 -60°,1.20
4,H12-N1-C2-O3 171°; N1-C2-C4-C5 131°; C2-C4-C5-N6 -133°; C5-N6-C7-C8 -126°; N6-C7-C8-F9 180°,1.20
5,H12-N1-C2-O3 -6°; N1-C2-C4-C5 -117°; C2-C4-C5-N6 125°; C5-N6-C7-C8 124°; N6-C7-C8-F9 -60°,1.21

NC(=O)C/C=N\CC(F)(F)F:

conformer,shape,energy above the lowest (kcal/mol)
1,H12-N1-C2-O3 -168°; N1-C2-C4-C5 -93°; C2-C4-C5-N6 133°; C5-N6-C7-C8 -98°; N6-C7-C8-F9 -178°,0.00
2,H12-N1-C2-O3 0°; N1-C2-C4-C5 -23°; C2-C4-C5-N6 90°; C5-N6-C7-C8 -136°; N6-C7-C8-F9 178°,0.01
3,H12-N1-C2-O3 3°; N1-C2-C4-C5 -150°; C2-C4-C5-N6 171°; C5-N6-C7-C8 174°; N6-C7-C8-F9 -61°,0.65
4,H12-N1-C2-O3 4°; N1-C2-C4-C5 -164°; C2-C4-C5-N6 174°; C5-N6-C7-C8 103°; N6-C7-C8-F9 58°,1.08

COC(=O)C[C@@H](O)[C@H](N)O:

conformer,shape,energy above the lowest (kcal/mol)
1,C1-O2-C3-O4 -1°; O2-C3-C5-C6 162°; C3-C5-C6-O7 62°; C5-C6-O7-H17 -58°; C5-C6-C8-N9 -58°; hydrogen bond O7-H···O4 2.02 Å; hydrogen bond O10-H···O7 2.25 Å,0.00
2,C1-O2-C3-O4 1°; O2-C3-C5-C6 112°; C3-C5-C6-O7 -74°; C5-C6-O7-H17 170°; C5-C6-C8-N9 173°; hydrogen bond O10-H···O4 2.11 Å,1.16
3,C1-O2-C3-O4 -1°; O2-C3-C5-C6 165°; C3-C5-C6-O7 62°; C5-C6-O7-H17 -59°; C5-C6-C8-N9 179°; hydrogen bond O7-H···O4 2.04 Å,1.36
4,C1-O2-C3-O4 1°; O2-C3-C5-C6 -172°; C3-C5-C6-O7 156°; C5-C6-O7-H17 163°; C5-C6-C8-N9 -176°; hydrogen bond O7-H···N9 2.17 Å; hydrogen bond O10-H···O4 1.93 Å,1.44
5,C1-O2-C3-O4 1°; O2-C3-C5-C6 -159°; C3-C5-C6-O7 -58°; C5-C6-O7-H17 50°; C5-C6-C8-N9 176°; hydrogen bond O7-H···O4 1.98 Å,1.94

C#CC[C@@H]1O[C@H]1CF:

conformer,shape,energy above the lowest (kcal/mol)
1,C2-C3-C4-O5 162°; O5-C6-C7-F8 -85°,0.00
2,C2-C3-C4-O5 -82°; O5-C6-C7-F8 163°,0.84
3,C2-C3-C4-O5 -83°; O5-C6-C7-F8 -84°,0.91